Computed geometry (isolated molecules, Å, at the energy minimum)

31
C12H15NO2S
H -1.9270 1.1736 -2.2880
O -1.1585 3.1177 -0.5200
C -1.6341 0.0714 -0.4373
H 3.6247 -3.0528 1.8131
C 3.0060 -2.1721 1.7415
H -0.9097 -0.2643 -2.4718
O 2.9918 1.3611 -1.1500
C -1.5040 -1.3885 -0.0017
H -0.4423 0.9380 1.1207
H -2.6479 -0.4342 -2.2719
H -2.4163 -1.9272 -0.2596
C 0.9722 0.2176 -0.3497
H -0.6698 -1.8933 -0.4889
H 2.5459 -2.1778 -0.4278
C 2.4167 -1.7049 0.5346
H 2.9936 -1.5006 3.8373
C 2.6964 -1.3821 2.8094
H 0.8505 -0.4338 -1.2187
C 1.6676 -0.5760 0.7078
H -3.0210 1.7046 -0.0511
S 1.6893 -0.0739 2.3555
H -2.8011 0.6013 1.3109
C -0.3820 0.8462 0.0315
C -0.2968 2.2749 -0.4962
C 1.8273 1.3825 -0.8527
H -1.3576 -1.4645 1.0769
N 0.9960 2.4810 -0.9460
H -3.7591 0.0948 -0.0808
C -2.8794 0.6628 0.2240
C -1.7804 0.1455 -1.9565
H 1.3091 3.3732 -1.2945
SMILES: CC(C)(C)[C@@H]1C(=O)NC(=O)[C@H]1c1cccs1